Computed conformers of CO[C@@H]1CCC[C@@]2(C)C[C@@H](C#N)S[C@](N(C)C)([N+](=O)[O-])[C@H]2C1 (isolated molecules, atoms numbered as in the SMILES, hydrogens last, machine-learned potential, ±0.1 kcal/mol)

| conformer | shape | relative energy (kcal/mol) |
| --- | --- | --- |
| 1 | C1-O2-C3-C4 -160°; S13-C14-N15-C16 165°; S13-C14-N18-O19 8°; C6 on C7 equatorial; C8 on C7 axial; C11 on C10 equatorial; N15 on C14 equatorial; N18 on C14 axial; C22 on C21 axial | 0.00 |
| 2 | C1-O2-C3-C4 -79°; S13-C14-N15-C16 -63°; S13-C14-N18-O19 8°; C6 on C7 equatorial; C8 on C7 axial; C11 on C10 equatorial; N15 on C14 equatorial; N18 on C14 axial; C22 on C21 axial | 0.12 |
| 3 | C1-O2-C3-C4 -77°; S13-C14-N15-C16 165°; S13-C14-N18-O19 8°; C6 on C7 equatorial; C8 on C7 axial; C11 on C10 equatorial; N15 on C14 equatorial; N18 on C14 axial; C22 on C21 axial | 0.64 |
| 4 | C1-O2-C3-C4 -156°; S13-C14-N15-C16 -62°; S13-C14-N18-O19 -177°; C6 on C7 equatorial; C8 on C7 axial; C11 on C10 equatorial; N15 on C14 equatorial; N18 on C14 axial; C22 on C21 axial | 3.17 |
| 5 | C1-O2-C3-C4 -152°; S13-C14-N15-C16 -59°; S13-C14-N18-O19 10°; C6 on C7 equatorial; C8 on C7 axial; C11 on C10 equatorial; N15 on C14 equatorial; N18 on C14 axial; C22 on C21 axial | 3.76 |